# Calculated conformers (isolated molecules, atoms numbered as in the SMILES, hydrogens last, from a machine-learned potential, ±0.1 kcal/mol)

## COC(=O)c1cccc(NCCN)c1

conformer	shape	ΔE (kcal/mol)
1	C1-O2-C3-O4 0°; O2-C3-C5-C6 -2°; C8-C9-N10-C11 163°; C9-N10-C11-C12 -172°; N10-C11-C12-N13 57°	0.00
2	C1-O2-C3-O4 0°; O2-C3-C5-C6 0°; C8-C9-N10-C11 -20°; C9-N10-C11-C12 -173°; N10-C11-C12-N13 57°	0.36
3	C1-O2-C3-O4 0°; O2-C3-C5-C6 -180°; C8-C9-N10-C11 -20°; C9-N10-C11-C12 -171°; N10-C11-C12-N13 57°	0.49
4	C1-O2-C3-O4 0°; O2-C3-C5-C6 3°; C8-C9-N10-C11 27°; C9-N10-C11-C12 62°; N10-C11-C12-N13 55°	1.76
5	C1-O2-C3-O4 0°; O2-C3-C5-C6 179°; C8-C9-N10-C11 27°; C9-N10-C11-C12 61°; N10-C11-C12-N13 54°	1.97

## COC(=O)c1cccc(NCS(C)(=O)=O)c1

conformer	shape	ΔE (kcal/mol)
1	C1-O2-C3-O4 0°; O2-C3-C5-C6 179°; C8-C9-N10-C11 44°; C9-N10-C11-S12 82°; N10-C11-S12-C13 -71°	0.00
2	C1-O2-C3-O4 0°; O2-C3-C5-C6 0°; C8-C9-N10-C11 42°; C9-N10-C11-S12 82°; N10-C11-S12-C13 -70°	0.04
3	C1-O2-C3-O4 0°; O2-C3-C5-C6 -2°; C8-C9-N10-C11 165°; C9-N10-C11-S12 179°; N10-C11-S12-C13 -70°	0.49
4	C1-O2-C3-O4 0°; O2-C3-C5-C6 1°; C8-C9-N10-C11 -16°; C9-N10-C11-S12 179°; N10-C11-S12-C13 -69°	0.96
5	C1-O2-C3-O4 0°; O2-C3-C5-C6 -180°; C8-C9-N10-C11 -16°; C9-N10-C11-S12 180°; N10-C11-S12-C13 -69°	1.06

## COC(=O)c1cccc(NCS)c1

conformer	shape	ΔE (kcal/mol)
1	C1-O2-C3-O4 0°; O2-C3-C5-C6 -2°; C8-C9-N10-C11 -159°; C9-N10-C11-S12 68°; N10-C11-S12-H23 -67°	0.00
2	C1-O2-C3-O4 0°; O2-C3-C5-C6 178°; C8-C9-N10-C11 -158°; C9-N10-C11-S12 67°; N10-C11-S12-H23 -65°	0.26
3	C1-O2-C3-O4 0°; O2-C3-C5-C6 -177°; C8-C9-N10-C11 26°; C9-N10-C11-S12 67°; N10-C11-S12-H23 -63°	0.51
4	C1-O2-C3-O4 0°; O2-C3-C5-C6 1°; C8-C9-N10-C11 -162°; C9-N10-C11-S12 63°; N10-C11-S12-H23 77°	1.16
5	C1-O2-C3-O4 0°; O2-C3-C5-C6 -1°; C8-C9-N10-C11 -164°; C9-N10-C11-S12 173°; N10-C11-S12-H23 66°	1.69

## COCNc1cccc(C(C)(C)C)c1

conformer	shape	ΔE (kcal/mol)
1	C1-O2-C3-N4 -63°; O2-C3-N4-C5 -82°; C3-N4-C5-C6 -157°; C8-C9-C10-C11 120°	0.00
2	C1-O2-C3-N4 61°; O2-C3-N4-C5 60°; C3-N4-C5-C6 9°; C8-C9-C10-C11 -179°	0.26
3	C1-O2-C3-N4 -63°; O2-C3-N4-C5 -81°; C3-N4-C5-C6 22°; C8-C9-C10-C11 -179°	0.30
4	C1-O2-C3-N4 -175°; O2-C3-N4-C5 66°; C3-N4-C5-C6 -171°; C8-C9-C10-C11 0°	0.93
5	C1-O2-C3-N4 -177°; O2-C3-N4-C5 66°; C3-N4-C5-C6 14°; C8-C9-C10-C11 -179°	1.13